# Acidities (calculated, gas phase, 298.15 K, machine-learned potential, ±1.9 kJ/mol)

## CCS(=O)(=O)NCN

ion formed: atom | deprotonation enthalpy (kJ/mol)
CCS(=O)(=O)[N-]CN: N | 1440.8
C[CH-]S(=O)(=O)NCN: C | 1543.8

## Nc1cocc1F

[NH-]c1cocc1F: N | 1546.5